## Calculated geometry (gas phase, Å, at the energy minimum)

33
C8H13BN6O4S
C -1.2803 -1.9551 -0.6034
H -1.9766 -1.5725 0.1438
C 0.1196 -1.2916 3.2862
N 1.5805 0.1273 -0.4185
H -2.3703 0.4721 -1.4353
H -2.3078 -1.9275 -3.8304
O 3.7206 2.0521 1.8751
O -2.5163 1.4168 -4.0007
H -1.8442 -2.5675 -1.3079
N 2.1707 -0.0405 0.6631
O -0.5347 -0.0614 -4.3461
O 2.9371 2.7033 3.9694
N 0.6489 -1.2009 2.0595
S -1.7589 0.2519 -3.6849
C -0.3297 1.3114 -1.5199
B 2.8756 1.8697 2.9112
N 1.1759 0.5395 4.1250
H -0.3442 0.4104 0.4879
N -2.7428 -1.0245 -3.9314
C 0.1313 0.2693 -0.4825
H 2.3053 2.4395 4.6460
H -0.5521 -2.1169 3.4748
H 0.4218 1.4176 -2.3003
C 1.8047 0.6887 2.9553
H -0.5598 -2.5926 -0.0953
H -3.6705 -0.9386 -3.5478
H 0.1243 -1.1845 -2.0681
H 3.6345 1.3786 1.1929
H -0.6474 2.2834 -1.1576
C 1.4755 -0.1849 1.9040
C -1.4221 0.3114 -1.9483
C -0.5833 -0.8231 -1.3192
N 0.3146 -0.4609 4.3033
SMILES: C[C@@H]1[C@@H](/N=N\c2ncnnc2B(O)O)C[C@H]1S(N)(=O)=O

23
C9H10N2OS
H -4.9439 0.0178 3.4177
C 1.8104 -1.1631 -1.6869
O -3.3174 2.0791 2.2050
S -3.9417 0.9428 1.5052
C -0.5596 -0.0071 -0.2007
H -1.4523 1.5843 1.0144
H -4.4994 -1.2524 2.2364
H 2.9818 -2.5139 -2.8676
C -1.6380 0.6189 0.5373
C 0.6478 0.5766 -0.2841
H 5.0536 0.8047 -1.6333
C 3.0109 0.7631 -0.9714
H 0.9229 -1.7758 -1.7463
H 0.7898 1.5315 0.2112
N 4.1198 -0.8959 -2.3078
H 3.0780 1.7062 -0.4464
C 2.9702 -1.5808 -2.3200
C -4.1794 -0.3407 2.7335
H -3.2338 -0.4830 3.2521
N -2.7796 0.0444 0.6414
C 4.1203 0.2570 -1.6379
H -0.7760 -0.9592 -0.6662
C 1.8155 0.0456 -0.9858
SMILES: C[S@@](=O)/N=C/C=C/c1ccncc1

23
C9H10N2OS
C 1.4268 0.1252 -0.3350
C 3.6292 1.2421 2.1574
C 0.8178 0.6522 -1.5448
C -1.5388 -0.1455 -1.1153
H -0.7716 0.8697 -2.8680
N 2.6370 0.4383 -0.0456
H -2.4679 -1.0338 -2.8478
S 3.2350 -0.3143 1.3616
H 2.6994 1.7893 2.2971
C -1.6694 -0.0142 0.2676
H -4.2542 -2.1273 -1.5326
H -2.8238 -0.5754 1.9860
C -3.5063 -1.5228 -1.0364
C -2.7132 -0.6658 0.9135
O 2.1391 -0.9158 2.1420
H 0.8594 -0.5453 0.3101
H -0.9901 0.6025 0.8375
H 4.3224 1.7951 1.5296
C -0.4725 0.4994 -1.8944
H 1.4892 1.1732 -2.2144
H 4.0805 0.9990 3.1157
N -3.6237 -1.4167 0.2902
C -2.5042 -0.9092 -1.7741
SMILES: C[S@@](=O)/N=C/C=C\c1ccncc1

23
C9H10N2OS
H -0.7467 -2.5801 0.1033
C 0.3962 -1.9574 2.5100
C 2.4085 -0.1666 2.2395
H -1.4202 2.5833 -4.6081
N -1.2875 1.7487 -1.2167
H -1.0343 3.5647 -3.1586
H 1.2433 -2.2114 4.4651
H -0.4210 1.1321 0.4722
H 3.2300 0.5325 2.1515
O -1.9973 0.1675 -3.2431
C -1.0525 -0.6458 -0.6011
H -1.7025 -0.9980 -1.3867
S -2.1343 1.5110 -2.6516
H -0.0409 2.1258 -3.5669
C 1.3103 -1.6905 3.5190
C -1.0338 2.5694 -3.5924
C -0.8971 0.7981 -0.4466
C -0.4749 -1.5380 0.2259
H -0.3857 -2.6880 2.6655
C 1.5405 -0.3567 1.1707
N 2.3073 -0.8081 3.4051
H 1.7042 0.1712 0.2421
C 0.4883 -1.2637 1.3018
SMILES: C[S@@](=O)/N=C\C=C/c1ccncc1

38
C12H24N2
C -3.1110 -2.5020 -0.7711
N 0.1470 -0.5355 -0.6993
C -1.8775 -1.7779 -1.3028
C 1.3519 3.1916 0.8278
C 1.1264 -0.1206 0.3047
H 2.0149 0.8046 -1.4118
H -1.7783 -3.1098 -3.0028
H -1.2940 0.8750 2.5316
H 3.0365 -0.3959 -0.6296
H -0.6575 -2.1526 0.4190
H -0.2943 -2.2134 -2.7568
H 3.2457 1.3709 1.3004
H -2.1292 0.4987 0.2087
H 0.6220 -1.0921 -1.3975
H 1.0278 4.1972 0.5567
C -1.1124 -2.7113 -2.2377
H -0.6743 2.6681 1.1889
C 3.1116 1.5701 0.2264
C 0.1839 2.2261 0.6755
N 2.4823 2.8630 -0.0300
H -2.8195 -3.3200 -0.1086
H 1.4475 -0.9878 0.9071
H -0.7028 -3.5573 -1.6809
H 4.1083 1.6118 -0.2128
H -3.6837 -2.9300 -1.5935
C -1.7241 -0.3341 0.7909
C 2.3480 0.4315 -0.4416
H -3.7722 -1.8389 -0.2175
C -0.9923 -1.2711 -0.1615
H -0.4602 -0.6692 2.4821
H 3.1777 3.5902 0.0612
H -2.5602 -0.8495 1.2624
H -2.1986 -0.9006 -1.8725
C -0.7766 0.1795 1.8674
H 1.6363 3.2152 1.8924
H 1.1658 0.9966 2.1170
H -0.0834 2.1289 -0.3778
C 0.4685 0.8507 1.2857
SMILES: CC(C)[C@@H]1CC[C@@H]2CCNCC[C@@H]2N1

38
C12H24N2
H 3.0199 2.0390 2.2158
H 2.7134 1.1991 -0.4682
N -2.2430 -2.9847 -1.2654
C -2.5614 -2.2654 -0.0417
C 1.6427 1.0754 -0.6291
C -0.8215 -3.0305 -1.6008
C 0.3070 2.4733 2.7527
H -1.0091 0.8819 1.3306
C -0.7386 -0.4853 -0.1298
H -2.5909 -3.9295 -1.1817
H -1.1369 -1.5841 -3.1002
C 1.3820 -0.2283 -1.3727
N -0.5051 0.8362 0.4549
H 1.8536 -0.1970 -2.3572
C -0.1118 -0.5029 -1.5230
C 0.9071 1.1187 0.7038
H 0.4818 3.4111 3.2798
C -2.2348 -0.7821 -0.1203
H -2.7141 -0.3367 -0.9941
H -2.0345 -2.6837 0.8312
H 1.2970 1.9170 -1.2368
H 1.8408 -1.0626 -0.8292
H -3.6304 -2.3857 0.1367
H -0.2346 -1.2574 0.4786
H 0.5456 -2.0200 -2.8905
H 1.3490 0.3435 1.3592
H 3.0545 2.9777 0.7218
H -0.1905 -3.2089 -0.7175
H -0.5516 0.3472 -2.0531
H -2.6717 -0.3055 0.7620
H -0.7708 2.3715 2.6333
H 0.5986 3.2194 0.7669
H -0.6806 -3.8825 -2.2660
H 0.6616 1.6621 3.3933
C 1.0495 2.4653 1.4188
H 2.5865 3.7466 2.2324
C -0.3720 -1.7786 -2.3479
C 2.5132 2.8264 1.6532
SMILES: CC(C)[C@@H]1CC[C@H]2CCNCC[C@@H]2N1